Isomers of C13H15FS, calculated (isolated molecules, 298.15 K, machine-learned potential, ±1 kJ/mol):

isomer: enthalpy above the lowest of these (kJ/mol)
C=C[C@@H](Cc1ccccc1)S/C=C/CF: 0
C=C[C@@H](Cc1ccccc1)S/C=C\CF: 0